Bonds broken and formed, computed (gas phase, 298.15 K, bond dissociation enthalpies in kJ/mol, machine-learned potential, ±2 kJ/mol)

O=CCC(O)CCO + N → NO + CCC(O)CC=O: ΔH 155.5 kJ/mol
  broken: O-C in O=CCC(O)CCO 397.2, N-H in N 448.6
  formed: O-N in NO 265.9, C-H in CCC(O)CC=O 424.4

CC(C)(C)c1nc2ccc(CN)cc2[nH]1 + Br → NCc1ccc2nc(Br)[nH]c2c1 + CC(C)C: ΔH 53.9 kJ/mol
  broken: C-C in CC(C)(C)c1nc2ccc(CN)cc2[nH]1 443.2, Br-H in Br 364.7
  formed: C-Br in NCc1ccc2nc(Br)[nH]c2c1 349.1, C-H in CC(C)C 404.9